# Enthalpies of homolysis (computed, isolated molecules, 298.15 K, machine-learned potential, ±0.5 kcal/mol)

## C#CC1COC(S(C)(=O)=O)C1

bond,radicals formed,enthalpy of homolysis (kcal/mol)
C-H,[C]#CC1COC(S(C)(=O)=O)C1 + [H] (hydrogen atom),133.6
C-C,[C]#C + CS(=O)(=O)C1C[CH]CO1,122.7
C-H,C#CC1COC(S([CH2])(=O)=O)C1 + [H] (hydrogen atom),104.7
C-H,C#CC1[CH]C(S(C)(=O)=O)OC1 + [H] (hydrogen atom),99.8
C-H,C#CC1[CH]OC(S(C)(=O)=O)C1 + [H] (hydrogen atom),98.0
C-H,C#CC1CO[C](S(C)(=O)=O)C1 + [H] (hydrogen atom),95.6
C-H,C#C[C]1COC(S(C)(=O)=O)C1 + [H] (hydrogen atom),87.3
C-S,C#CC1COC([S](=O)=O)C1 + [CH3] (methyl radical),71.0
C-S,C#CC1C[CH]OC1 + C[S](=O)=O,67.9

## C#CC1COC(S)C1

bond,radicals formed,enthalpy of homolysis (kcal/mol)
C-H,[C]#CC1COC(S)C1 + [H] (hydrogen atom),133.6
C-C,[C]#C + SC1C[CH]CO1,122.3
C-H,C#CC1[CH]C(S)OC1 + [H] (hydrogen atom),98.6
C-H,C#CC1[CH]OC(S)C1 + [H] (hydrogen atom),95.9
C-H,C#CC1CO[C](S)C1 + [H] (hydrogen atom),92.2
S-H,C#CC1COC([S])C1 + [H] (hydrogen atom),87.8
C-H,C#C[C]1COC(S)C1 + [H] (hydrogen atom),86.3
C-S,C#CC1C[CH]OC1 + [SH] (sulfanyl radical),71.2

## C#CC1COC([N+](=O)[O-])C1

bond,radicals formed,enthalpy of homolysis (kcal/mol)
C-H,[C]#CC1COC([N+](=O)[O-])C1 + [H] (hydrogen atom),133.8
C-C,[C]#C + O=[N+]([O-])C1C[CH]CO1,122.3
C-H,C#CC1[CH]C([N+](=O)[O-])OC1 + [H] (hydrogen atom),100.3
C-H,C#CC1[CH]OC([N+](=O)[O-])C1 + [H] (hydrogen atom),97.7
C-H,C#CC1CO[C]([N+](=O)[O-])C1 + [H] (hydrogen atom),92.4
C-H,C#C[C]1COC([N+](=O)[O-])C1 + [H] (hydrogen atom),87.1
C-N,C#CC1C[CH]OC1 + O=[N+][O-],59.3